Calculated conformers (gas phase, atoms numbered as in the SMILES, hydrogens last, machine-learned potential, ±0.004 eV)

**N#CCC(=O)[C@H](O)c1ccncc1**

{"conformer": "1", "shape": "C2-C3-C4-O5 -138°; C3-C4-C6-O7 179°; C4-C6-O7-H17 3°; C4-C6-C8-C9 -100°; hydrogen bond O7-H···O5 2.01 Å", "relative_energy_ev": 0.000}
{"conformer": "2", "shape": "C2-C3-C4-O5 -13°; C3-C4-C6-O7 176°; C4-C6-O7-H17 7°; C4-C6-C8-C9 81°; hydrogen bond O7-H···O5 2.00 Å", "relative_energy_ev": 0.067}
{"conformer": "3", "shape": "C2-C3-C4-O5 106°; C3-C4-C6-O7 24°; C4-C6-O7-H17 69°; C4-C6-C8-C9 -62°", "relative_energy_ev": 0.108}

**O=Cc1cc(S)ncc1NC(=O)c1cncs1**

{"conformer": "1", "shape": "O1-C2-C3-C4 180°; C4-C5-S6-H20 180°; C8-C9-N10-C11 1°; C9-N10-C11-O12 0°; N10-C11-C13-C14 -1°; hydrogen bond N10-H···O1 1.87 Å", "relative_energy_ev": 0.000}
{"conformer": "2", "shape": "O1-C2-C3-C4 180°; C4-C5-S6-H20 179°; C8-C9-N10-C11 0°; C9-N10-C11-O12 0°; N10-C11-C13-C14 -180°; hydrogen bond N10-H···O1 1.87 Å", "relative_energy_ev": 0.042}
{"conformer": "3", "shape": "O1-C2-C3-C4 -179°; C4-C5-S6-H20 0°; C8-C9-N10-C11 -5°; C9-N10-C11-O12 0°; N10-C11-C13-C14 172°; hydrogen bond N10-H···O1 1.87 Å", "relative_energy_ev": 0.094}

**ONC[C@H]1NCO[C@H]2CC[C@H]3CCC[C@H]3[C@@H]12**

{"conformer": "1", "shape": "H17-O1-N2-C3 127°; O1-N2-C3-C4 -77°; N2-C3-C4-N5 179°; C3 on C4 equatorial; C9 on C8 equatorial; C15 on C16 axial; O7 on C8 axial; C12 on C11 equatorial; C14 on C15 axial; C4 on C16 equatorial", "relative_energy_ev": 0.000}
{"conformer": "2", "shape": "H17-O1-N2-C3 136°; O1-N2-C3-C4 -73°; N2-C3-C4-N5 85°; C3 on C4 equatorial; C9 on C8 equatorial; C15 on C16 axial; O7 on C8 axial; C12 on C11 equatorial; C14 on C15 axial; C4 on C16 equatorial; hydrogen bond N5-H···O1 2.27 Å", "relative_energy_ev": 0.012}
{"conformer": "3", "shape": "H17-O1-N2-C3 -53°; O1-N2-C3-C4 -72°; N2-C3-C4-N5 179°; C3 on C4 equatorial; C9 on C8 equatorial; C15 on C16 axial; O7 on C8 axial; C12 on C11 equatorial; C14 on C15 axial; C4 on C16 equatorial", "relative_energy_ev": 0.149}
{"conformer": "4", "shape": "H17-O1-N2-C3 123°; O1-N2-C3-C4 178°; N2-C3-C4-N5 67°", "relative_energy_ev": 0.218}
{"conformer": "5", "shape": "H17-O1-N2-C3 129°; O1-N2-C3-C4 -76°; N2-C3-C4-N5 172°", "relative_energy_ev": 0.257}

**ONC[C@H]1NCO[C@H]2CC[C@@H]3CCC[C@H]3[C@@H]12**

{"conformer": "1", "shape": "H17-O1-N2-C3 125°; O1-N2-C3-C4 61°; N2-C3-C4-N5 67°", "relative_energy_ev": 0.000}
{"conformer": "2", "shape": "H17-O1-N2-C3 124°; O1-N2-C3-C4 176°; N2-C3-C4-N5 -177°", "relative_energy_ev": 0.093}
{"conformer": "3", "shape": "H17-O1-N2-C3 -124°; O1-N2-C3-C4 -59°; N2-C3-C4-N5 84°; hydrogen bond N5-H···O1 2.19 Å", "relative_energy_ev": 0.135}
{"conformer": "4", "shape": "H17-O1-N2-C3 123°; O1-N2-C3-C4 177°; N2-C3-C4-N5 72°", "relative_energy_ev": 0.137}
{"conformer": "5", "shape": "H17-O1-N2-C3 -126°; O1-N2-C3-C4 -170°; N2-C3-C4-N5 61°", "relative_energy_ev": 0.161}

**NCc1ncc(C[C@H](O)NOC(=O)[C@@H]2CCCNC[C@H]3CO[C@@H]32)o1**

{"conformer": "1", "shape": "H25-N1-C2-C3 55°; N1-C2-C3-N4 -4°; C5-C6-C7-C8 116°; C6-C7-C8-O9 -57°; C7-C8-O9-H33 -58°; hydrogen bond O9-H···O22 1.88 Å; hydrogen bond N10-H···O13 2.04 Å", "relative_energy_ev": 0.000}
{"conformer": "2", "shape": "H25-N1-C2-C3 58°; N1-C2-C3-N4 1°; C5-C6-C7-C8 -118°; C6-C7-C8-O9 -179°; C7-C8-O9-H33 -61°; hydrogen bond O9-H···O22 1.89 Å; hydrogen bond N10-H···O13 2.04 Å", "relative_energy_ev": 0.005}
{"conformer": "3", "shape": "H25-N1-C2-C3 -38°; N1-C2-C3-N4 27°; C5-C6-C7-C8 113°; C6-C7-C8-O9 71°; C7-C8-O9-H33 -51°", "relative_energy_ev": 0.303}
{"conformer": "4", "shape": "H25-N1-C2-C3 158°; N1-C2-C3-N4 -30°; C5-C6-C7-C8 -47°; C6-C7-C8-O9 63°; C7-C8-O9-H33 -177°", "relative_energy_ev": 0.364}

**N[C@H](CF)C(=O)NC[C@H]1CO1**

{"conformer": "1", "shape": "H12-N1-C2-C3 -43°; N1-C2-C3-F4 62°; N1-C2-C5-O6 -166°; C2-C5-N7-C8 -178°; C5-N7-C8-C9 97°", "relative_energy_ev": 0.000}
{"conformer": "2", "shape": "H12-N1-C2-C3 -68°; N1-C2-C3-F4 57°; N1-C2-C5-O6 159°; C2-C5-N7-C8 177°; C5-N7-C8-C9 -86°", "relative_energy_ev": 0.018}
{"conformer": "3", "shape": "H12-N1-C2-C3 -68°; N1-C2-C3-F4 58°; N1-C2-C5-O6 160°; C2-C5-N7-C8 -177°; C5-N7-C8-C9 -85°", "relative_energy_ev": 0.043}
{"conformer": "4", "shape": "H12-N1-C2-C3 37°; N1-C2-C3-F4 -53°; N1-C2-C5-O6 171°; C2-C5-N7-C8 -177°; C5-N7-C8-C9 81°", "relative_energy_ev": 0.060}
{"conformer": "5", "shape": "H12-N1-C2-C3 141°; N1-C2-C3-F4 170°; N1-C2-C5-O6 -17°; C2-C5-N7-C8 175°; C5-N7-C8-C9 -81°; hydrogen bond N1-H···O6 2.10 Å", "relative_energy_ev": 0.086}